Geometry and vibrations of C#C[C@@H]1CCC[C@@H]2CC[C@@H](/C=N/O)N[C@]23CNCC[C@@H]13, C16H25N3O (computed, gas phase, Å, at the energy minimum)

45
C16H25N3O
O -4.2454 -0.6429 3.7039
N -2.8999 -0.8983 3.4021
H -0.8049 2.0604 2.3397
H 0.6902 2.3370 -3.3191
C 0.2531 -0.4827 -1.3500
C -0.2292 1.1850 2.6532
C -0.2045 0.7766 -2.1281
H -1.5265 -1.0098 0.5149
C 1.0266 1.5727 -2.6172
C -1.0314 0.4561 -3.2937
H 1.3010 -1.4011 1.7919
C 1.8882 2.2520 -1.5499
H -0.1659 1.2051 3.7419
H -0.8192 1.3931 -1.4675
H 2.7977 2.6067 -2.0397
C 1.0070 1.0926 0.5018
H 2.9444 2.0057 0.2934
C -2.4210 0.0213 2.6644
H 1.3659 3.1438 -1.1918
H 1.2794 -0.6748 -1.6822
H -2.2814 0.0102 -5.1329
H 1.1775 -3.0942 -1.4790
H -4.4795 -1.3904 4.2581
H 1.8268 0.5144 2.4357
H -0.5315 -1.9473 -2.7210
N 0.5133 -2.7545 0.4453
H -3.0325 0.8579 2.3333
C 0.2198 -2.9457 -0.9704
C -0.5016 -1.7788 -1.6444
N -0.9935 -0.1862 0.7629
C -0.9962 -0.0655 2.2249
C 1.1539 1.2623 2.0112
C 2.2566 1.4191 -0.3198
H 0.2543 1.8354 0.2186
H 2.8018 0.5171 -0.6078
C -1.6902 0.2184 -4.2762
H 1.5979 2.2369 2.2238
H -0.5579 -0.9393 2.7233
H -0.3469 -3.8696 -1.0821
H 1.6396 0.8754 -3.1948
H -1.5442 -1.7159 -1.3211
H 2.1401 -1.4825 0.2585
C 1.1475 -1.4725 0.7177
H -0.3326 -2.8437 0.9945
C 0.3537 -0.2595 0.1739

Vibrational wavenumbers, cm⁻¹: 43, 45, 74, 117, 131, 133, 145, 179, 187, 219, 254, 270, 275, 293, 310, 324, 336, 337, 378, 396, 404, 426, 456, 466, 494, 504, 513, 526, 547, 594, 604, 614, 638, 644, 673, 727, 758, 807, 825, 841, 860, 867, 892, 899, 916, 947, 954, 964, 984, 991, 1000, 1017, 1018, 1029, 1042, 1075, 1096, 1106, 1121, 1132, 1135, 1145, 1149, 1172, 1180, 1201, 1208, 1221, 1233, 1245, 1258, 1268, 1278, 1288, 1321, 1323, 1326, 1335, 1343, 1352, 1363, 1367, 1367, 1372, 1387, 1388, 1395, 1397, 1400, 1409, 1426, 1447, 1476, 1486, 1486, 1492, 1495, 1496, 1501, 1506, 1511, 1522, 1703, 2164, 2986, 3002, 3010, 3015, 3019, 3024, 3028, 3028, 3033, 3035, 3039, 3048, 3064, 3071, 3077, 3083, 3088, 3090, 3093, 3116, 3124, 3462, 3514, 3527, 3843
Zero-point energy: 250.7 kcal/mol
Entropy at 298.15 K (vibrations below 60 cm^-1 counted as 60): 562.0 J/(mol K)
Rotational constants (GHz): 0.458, 0.244, 0.219